Distorted molecules, calculated positions (Å) and forces (meV/Å, ±9). Atoms in the order of the SMILES, hydrogens last

**CS(=O)(=O)COS(=O)(=O)c1ccccc1**

Energy above the relaxed shape: 9381 meV

atom x y z Fx Fy Fz
C1 0.660 1.158 -2.703 -842 9881 3274
S2 -0.507 0.148 -2.473 -2947 -15806 -5463
O3 -1.134 -0.402 -3.846 1979 3308 4328
O4 0.057 -1.141 -1.773 -1096 4717 -984
C5 -1.789 0.654 -1.591 -3174 1985 3343
O6 -1.279 1.248 -0.395 -1205 -2091 1542
S7 -1.814 0.371 1.142 6502 4490 -2724
O8 -2.676 -0.630 0.760 -2673 -2077 -163
O9 -1.895 1.595 1.822 -2439 666 1963
C10 -0.201 -0.155 1.550 1633 -4618 -1856
C11 0.735 0.784 2.022 5582 -10796 -1501
C12 2.044 0.169 2.515 -5263 10981 108
C13 2.328 -0.996 2.212 6532 -3258 1429
C14 1.522 -1.882 1.892 -11110 -9150 -9551
C15 0.182 -1.600 1.213 5040 7719 6377
H16 0.335 2.097 -3.250 26 -1241 195
H17 1.398 0.765 -3.180 4686 -2699 -2528
H18 0.853 1.619 -1.675 554 -940 -1098
H19 -2.491 -0.279 -1.305 1491 2144 -1418
H20 -2.217 1.556 -2.063 -707 -1017 -458
H21 0.219 1.438 2.387 -4054 8737 4069
H22 2.713 0.755 3.066 756 1152 427
H23 3.200 -1.491 2.453 2648 125 844
H24 1.715 -2.895 1.382 916 1131 1937
H25 -0.476 -2.168 0.765 -2838 -3340 -2091

Bond to hydrogen, length, relaxed length, force on H away from its neighbour:
C1–H16 1.134 1.086 -1129
C1–H17 0.963 1.088 5947
C1–H18 1.143 1.086 -1273
C5–H19 1.202 1.091 -2872
C5–H20 1.104 1.086 -361
C11–H21 0.910 1.080 10216
C12–H22 1.046 1.081 1354
C13–H23 1.031 1.080 2376
C14–H24 1.150 1.080 -1701
C15–H25 0.978 1.078 4808

**[C-]#[N+]Cc1ccccc1**

Energy above the relaxed shape: 2286 meV

atom x y z Fx Fy Fz
C1 1.658 -1.719 -2.773 11733 401 -14174
N2 0.983 -1.740 -1.966 -12599 -262 15938
C3 0.090 -1.795 -0.754 -948 -543 -3705
C4 -0.067 -0.489 -0.074 1260 -3776 -1532
C5 -1.004 0.382 -0.422 -5556 -529 -5199
C6 -1.192 1.571 0.125 973 1891 1804
C7 -0.316 1.964 1.133 539 185 576
C8 0.716 1.141 1.479 487 -3708 -967
C9 0.842 -0.230 0.836 2143 4713 4580
H10 -0.846 -2.236 -1.172 400 685 437
H11 0.464 -2.539 -0.129 969 -997 1057
H12 -1.806 0.093 -1.302 2245 473 2211
H13 -1.903 2.290 -0.130 -1321 470 -757
H14 -0.464 2.894 1.657 63 182 -43
H15 1.408 1.311 2.267 345 585 481
H16 1.654 -0.868 1.232 -735 228 -706

Bond to hydrogen, length, relaxed length, force on H away from its neighbour:
C3–H10 1.116 1.089 -770
C3–H11 1.041 1.089 1695
C5–H12 1.225 1.081 -3169
C6–H13 1.043 1.081 1410
C7–H14 1.078 1.081 128
C8–H15 1.062 1.081 675
C9–H16 1.106 1.083 -924

**O=C1N[C@@H](c2cccs2)[C@@H]1c1cccs1**

Energy above the relaxed shape: 9469 meV

atom x y z Fx Fy Fz
O1 -2.318 1.494 2.026 2236 -385 -2560
C2 -1.576 1.234 1.090 -1503 -1076 -2345
N3 -1.695 1.351 -0.450 2693 -432 6911
C4 -0.543 0.504 -0.718 -5715 -3395 2871
C5 0.331 1.143 -1.448 10514 4043 -7138
C6 1.439 0.668 -2.340 -10451 -10350 4885
C7 2.096 1.434 -3.055 6923 5230 -4665
C8 1.961 2.755 -2.566 2404 1590 -2021
S9 0.804 2.784 -1.373 -1479 1315 923
C10 -0.227 0.184 0.670 932 10228 5150
C11 -0.337 -0.883 1.458 2904 -6803 -852
C12 -1.137 -1.575 2.195 -4812 -2275 3048
C13 -0.851 -3.021 2.446 -15136 3914 7365
C14 0.261 -3.309 2.187 15191 -7687 -5643
S15 0.949 -2.135 1.034 890 -13 784
H16 -2.413 1.554 -1.019 -3051 889 -2325
H17 -0.894 -0.438 -1.071 -4 -942 -1281
H18 1.207 -0.440 -2.681 1075 1907 882
H19 2.840 0.906 -3.760 -1132 1904 792
H20 2.582 3.708 -2.913 -1754 -2190 1031
H21 0.657 0.885 1.315 -1675 -1596 -2728
H22 -2.064 -1.265 2.703 476 546 -651
H23 -1.665 -3.582 3.256 2538 1390 -2646
H24 0.890 -4.548 2.188 -2064 4187 212

Bond to hydrogen, length, relaxed length, force on H away from its neighbour:
N3–H16 0.938 1.008 3937
C4–H17 1.065 1.090 1259
C6–H18 1.182 1.080 -2253
C7–H19 1.153 1.079 -2087
C8–H20 1.189 1.076 -2972
C10–H21 1.300 1.090 -3354
C12–H22 1.102 1.079 -547
C13–H23 1.278 1.078 -3904
C14–H24 1.390 1.077 -4668

**CC(=O)[C@@H]1CC[C@H]1c1ccco1**

Energy above the relaxed shape: 7648 meV

atom x y z Fx Fy Fz
C1 -2.447 0.506 -0.761 -4873 -1916 7426
C2 -1.885 1.254 0.473 1038 -3538 -4993
O3 -2.205 2.383 0.525 -569 3103 2106
C4 -0.658 0.589 0.982 6 -1447 3169
C5 -0.031 1.224 2.190 2388 4303 1585
C6 1.410 0.820 1.571 -4051 -5924 3002
C7 0.726 0.723 0.303 -2175 -3218 -5361
C8 0.910 -0.506 -0.785 685 -317 10907
C9 1.499 -0.697 -1.872 -666 -867 -7268
C10 1.351 -2.175 -2.119 4747 1104 -10166
C11 1.247 -2.858 -1.074 -678 1657 7084
O12 1.103 -1.839 -0.028 -2124 697 -938
H13 -3.153 1.085 -1.153 -2055 2796 -2530
H14 -1.860 -0.034 -1.308 3644 -2755 -3274
H15 -3.317 -0.327 -0.325 2567 1599 -742
H16 -0.719 -0.532 1.267 -571 1582 -983
H17 -0.207 1.063 3.379 -70 342 -3153
H18 -0.060 2.647 1.845 -147 -4066 1494
H19 1.758 -0.206 1.962 -272 1782 -525
H20 2.021 1.551 1.592 4871 4462 580
H21 0.870 1.576 -0.321 -292 953 -241
H22 1.424 0.121 -2.617 703 -962 59
H23 1.866 -2.695 -3.214 -2077 1629 3287
H24 1.317 -3.788 -0.579 -32 -998 -525

Bond to hydrogen, length, relaxed length, force on H away from its neighbour:
C1–H13 0.994 1.086 4087
C1–H14 0.967 1.091 5602
C1–H15 1.281 1.091 -3036
C4–H16 1.158 1.091 -1743
C5–H17 1.213 1.086 -3127
C5–H18 1.465 1.088 -4300
C6–H19 1.152 1.088 -1848
C6–H20 0.953 1.088 6559
C7–H21 1.067 1.091 864
C9–H22 1.109 1.076 -797
C10–H23 1.317 1.076 -4188
C11–H24 1.056 1.074 631

**C=CC1C=COC=C1**

Energy above the relaxed shape: 1281 meV

atom x y z Fx Fy Fz
C1 -0.399 1.215 2.208 -6339 5205 7096
C2 -0.721 0.746 1.114 110 -3138 -6161
C3 0.387 0.074 0.345 11 -428 -823
C4 0.070 -1.374 0.087 58 8 -90
C5 -0.061 -1.883 -1.136 -11 -45 31
O6 0.098 -1.183 -2.301 10 8 -7
C7 0.453 0.129 -2.149 7 35 38
C8 0.614 0.748 -0.981 37 -105 -68
H9 0.399 1.311 2.804 3304 -214 1255
H10 -1.388 1.780 2.826 2807 -1508 -1558
H11 -1.693 0.750 0.631 54 159 338
H12 1.294 0.149 0.956 -41 -2 -30
H13 -0.082 -2.034 0.928 -2 -19 16
H14 -0.303 -2.915 -1.335 -7 10 -6
H15 0.595 0.605 -3.105 -4 4 -26
H16 0.899 1.790 -0.997 3 26 -4

Bond to hydrogen, length, relaxed length, force on H away from its neighbour:
C1–H9 1.001 1.082 3362
C1–H10 1.296 1.080 -3543
C2–H11 1.085 1.085 -198
C3–H12 1.096 1.096 -51
C4–H13 1.080 1.080 24
C5–H14 1.079 1.079 -7
C7–H15 1.077 1.077 24
C8–H16 1.080 1.080 26

**CC(=O)OC(=O)CC(=O)C(=O)O**

Energy above the relaxed shape: 275 meV

atom x y z Fx Fy Fz
C1 1.841 0.565 -1.864 -1028 1225 184
C2 2.383 -0.453 -0.936 -304 137 220
O3 3.458 -0.944 -1.020 -43 -316 389
O4 1.569 -0.744 0.211 345 -257 -12
C5 0.234 -0.961 0.071 1666 415 286
O6 -0.286 -1.075 -0.990 -980 -317 -636
C7 -0.459 -1.030 1.414 1914 2414 -371
C8 -1.711 -0.284 1.255 -2661 153 483
O9 -2.803 -0.736 1.573 710 285 -235
C10 -1.706 1.173 0.716 2163 -622 177
O11 -0.639 1.703 0.451 -1490 -251 144
O12 -2.891 1.720 0.640 54 927 -364
H13 1.170 0.103 -2.585 252 -139 -136
H14 1.186 1.304 -1.336 685 -588 -245
H15 2.671 1.079 -2.349 -175 -220 6
H16 0.185 -0.504 2.171 -569 -612 -658
H17 -0.616 -2.025 1.668 -484 -1682 592
H18 -3.568 1.107 0.937 -52 -552 175

Bond to hydrogen, length, relaxed length, force on H away from its neighbour:
C1–H13 1.088 1.086 -6
C1–H14 1.120 1.087 -904
C1–H15 1.090 1.085 -240
C7–H16 1.124 1.089 -1055
C7–H17 1.039 1.087 1829
O12–H18 0.960 0.971 443

**C#CC[C@H]1CC[C@@H](c2cccs2)CC1**

Energy above the relaxed shape: 1489 meV

atom x y z Fx Fy Fz
C1 -1.156 3.160 -3.444 3 31 -14
C2 -1.155 2.047 -2.981 -8 -20 20
C3 -1.117 0.700 -2.417 8 -17 -22
C4 0.317 0.199 -2.179 18 -18 3
C5 1.085 1.078 -1.191 -6 11 2
C6 0.577 0.934 0.241 19 -46 6
C7 0.613 -0.527 0.700 104 -51 14
C8 0.163 -0.695 2.118 798 -50 -893
C9 0.880 -1.178 3.177 1134 -179 -891
C10 0.138 -1.217 4.391 6916 -2390 475
C11 -0.981 -0.774 4.085 -11585 2334 6431
S12 -1.435 -0.280 2.615 175 473 -2276
C13 -0.194 -1.400 -0.267 42 26 10
C14 0.315 -1.254 -1.698 -25 11 -20
H15 -1.166 4.140 -3.853 -2 -4 0
H16 -1.689 0.691 -1.489 -4 2 4
H17 -1.622 0.015 -3.101 0 10 11
H18 0.829 0.243 -3.144 -8 3 7
H19 1.033 2.121 -1.505 5 8 -11
H20 2.139 0.789 -1.220 -4 -2 1
H21 -0.448 1.307 0.320 -17 15 -2
H22 1.179 1.544 0.916 -4 2 3
H23 1.656 -0.864 0.665 4 8 -28
H24 1.908 -1.498 3.085 33 17 -126
H25 0.532 -1.567 5.333 -288 105 -42
H26 -1.913 -0.674 4.975 2699 -268 -2662
H27 -1.248 -1.114 -0.206 -15 -4 0
H28 -0.138 -2.443 0.048 2 -6 6
H29 1.338 -1.635 -1.747 -2 0 3
H30 -0.284 -1.870 -2.373 5 2 -6

Bond to hydrogen, length, relaxed length, force on H away from its neighbour:
C1–H15 1.062 1.062 -4
C3–H16 1.090 1.090 5
C3–H17 1.092 1.092 -13
C4–H18 1.093 1.093 -10
C5–H19 1.090 1.090 11
C5–H20 1.093 1.093 -3
C6–H21 1.094 1.094 21
C6–H22 1.091 1.091 1
C7–H23 1.097 1.097 2
C9–H24 1.081 1.081 37
C10–H25 1.079 1.079 -176
C11–H26 1.293 1.077 -3800
C13–H27 1.094 1.094 13
C13–H28 1.091 1.091 8
C14–H29 1.093 1.093 -2
C14–H30 1.093 1.093 0

**COc1ccc(/C=C(\Br)C2CC2)cc1**

Energy above the relaxed shape: 497 meV

atom x y z Fx Fy Fz
C1 2.353 -4.615 0.625 -1495 726 -861
O2 2.771 -3.268 0.648 440 -353 373
C3 1.842 -2.320 0.414 -334 267 -191
C4 2.330 -1.009 0.474 -967 719 300
C5 1.445 0.063 0.288 -698 -623 -878
C6 0.060 -0.158 -0.069 2962 -1510 1041
C7 -0.871 0.895 -0.285 -491 -1434 807
C8 -0.737 2.037 -0.872 -1559 3540 -1340
Br9 0.806 2.648 -1.726 622 93 -257
C10 -1.865 3.084 -1.013 931 -1372 163
C11 -2.999 3.133 -0.006 2417 783 -533
C12 -1.882 4.202 -0.052 -485 920 839
C13 -0.351 -1.500 -0.080 -524 1001 -161
C14 0.484 -2.572 0.132 1769 1033 352
H15 1.968 -4.827 -0.385 -52 -232 363
H16 1.585 -4.818 1.377 -6 88 -110
H17 3.181 -5.229 0.811 1259 -601 272
H18 3.362 -0.829 0.771 -229 -122 -209
H19 1.822 1.077 0.319 -29 -91 167
H20 -1.851 0.702 0.075 -869 -157 231
H21 -2.070 3.365 -2.033 -113 -164 -164
H22 -3.939 3.427 -0.329 -1494 364 -608
H23 -2.966 2.448 0.793 33 -595 751
H24 -2.173 5.209 -0.442 411 -1053 532
H25 -1.151 4.181 0.779 -555 118 -702
H26 -1.392 -1.680 -0.269 -376 -195 -126
H27 0.132 -3.556 0.098 -568 -1150 -51

Bond to hydrogen, length, relaxed length, force on H away from its neighbour:
C1–H15 1.101 1.092 -270
C1–H16 1.094 1.091 -88
C1–H17 1.047 1.085 1396
C4–H18 1.089 1.081 -294
C5–H19 1.082 1.080 -91
C7–H20 1.062 1.086 909
C10–H21 1.078 1.082 134
C11–H22 1.037 1.080 1648
C11–H23 1.053 1.079 958
C12–H24 1.118 1.080 -1241
C12–H25 1.107 1.079 -896
C13–H26 1.073 1.082 420
C14–H27 1.046 1.078 1275